Geometry (computed, gas phase, Å, at the energy minimum)

14
C4H7NO2
C -1.1025 0.7581 0.4905
H -1.2146 -1.3198 0.9138
H 0.7993 -1.8579 -0.3379
H 0.1845 0.3220 -1.9933
C -1.0239 -0.6933 0.0407
C 0.4087 -0.8522 -0.4600
N 0.1871 1.2121 0.5641
H 2.0577 0.5262 -0.1432
H -1.7672 -0.9209 -0.7175
H 1.4893 -0.2677 1.3425
O -2.0972 1.4014 0.7394
H 0.3763 2.0904 1.0143
C 1.1800 0.1669 0.3884
O 0.5225 -0.5652 -1.8418

Structure: O=C1C[C@@H](O)CN1

12
C3H5NO3
N -2.0306 -0.2934 -0.3092
H 2.4261 0.9470 0.0948
C 0.3742 0.4555 -0.1896
O -2.5990 -1.3754 -0.3292
H -0.6375 -1.1538 1.0329
O -2.4049 0.7297 -0.8477
C -0.7354 -0.2692 0.4212
H 2.1480 -0.5751 -0.7548
H 0.1419 0.9854 -1.1059
O -0.3659 0.9633 0.9367
H 1.8884 -0.4756 0.9959
C 1.7947 0.0616 0.0550

Structure: C[C@@H]1O[C@H]1[N+](=O)[O-]

18
C8H6ClFO2
H 1.0893 -0.0610 -1.5643
O 1.7331 1.0923 0.4351
C 0.1619 -0.4580 -1.1832
C -0.6367 -1.2754 -1.9746
Cl 2.0558 3.6496 0.9620
C -1.8349 -1.7805 -1.4838
C 0.5539 0.7258 1.0067
H -1.7648 -0.3916 1.6205
O 0.2245 1.0659 2.1103
C 2.5284 1.9548 1.2055
H 3.5425 1.8437 0.8463
H -2.4727 -2.4151 -2.0808
H 2.4274 1.7399 2.2623
F -3.3707 -1.9351 0.2811
C -1.4477 -0.6406 0.6190
C -0.2476 -0.1445 0.1113
H -0.3275 -1.5200 -2.9800
C -2.2143 -1.4502 -0.1932

Structure: O=C(OCCl)c1cccc(F)c1

32
C13H17NO
C 0.2282 4.5266 -2.1844
C -0.2816 0.6806 -1.6649
H -1.8080 -5.2920 0.8280
C -1.5804 -4.2515 1.0562
O -0.6459 -0.3508 -2.1976
H 1.6333 2.8486 -1.9955
C -0.3573 2.0128 -2.3978
H -1.3901 2.3615 -2.3091
H -0.1963 1.7832 -3.4502
C -0.0754 -3.9940 1.0045
H 1.0246 5.2081 -2.4389
H -2.1003 -3.6219 0.3352
C 0.3369 -0.2543 0.5692
N 0.1912 0.7656 -0.3869
H -1.9752 -4.0226 2.0458
H -0.2546 -1.8856 -0.6817
H -0.7894 3.8341 -0.3388
C 0.9509 -0.8243 2.8289
H 0.9517 4.3155 -0.0934
H 0.9810 1.1728 2.0453
H 0.3025 -4.2527 0.0142
H 1.2941 -0.5207 3.8080
H -0.7153 4.7246 -2.6707
C 0.5809 3.0925 -1.9296
C 0.2552 -2.5562 1.3016
C 0.7754 0.1294 1.8400
H 0.4425 1.6912 -0.0820
C 0.6908 -2.1658 2.5641
H 0.8325 -2.9092 3.3375
H 0.4345 -4.6390 1.7214
C 0.0785 -1.5967 0.3022
C 0.1850 3.9900 -0.7805

Structure: CCc1cccc(NC(=O)CC2CC2)c1